# Geometry, computed (isolated molecules, Å, at the energy minimum)

44
C17H21FN2OSSi
O -1.03 -2.08 0.07
H -6.42 -0.27 0.57
C -5.67 -1.04 0.52
H 1.20 -1.86 1.78
H -7.01 -2.67 0.74
C -3.33 -1.63 0.29
C 0.92 -1.04 1.11
H 3.39 4.29 -1.75
C -2.76 0.98 0.11
C 0.29 -1.63 -0.13
H -2.88 -3.74 0.32
C 1.80 0.93 -0.22
H 2.82 2.89 -2.68
H 1.89 3.68 1.44
C -2.00 -1.15 0.12
F -0.48 -1.18 -2.39
H 2.10 -2.67 -0.92
H 2.98 -0.71 0.51
C 1.04 -2.53 -1.08
C 2.12 -0.13 0.84
H 3.59 4.14 1.32
N -1.71 0.12 0.04
Si 3.07 2.33 -0.28
H 0.15 -0.45 1.61
H -2.50 2.03 0.03
C 2.71 3.43 -1.73
H 2.39 0.35 1.78
H -5.25 -4.40 0.61
H 0.48 -3.37 -1.46
C -4.32 -0.64 0.36
C -5.98 -2.37 0.62
C -4.98 -3.36 0.54
S 1.72 0.15 -1.86
H 1.69 3.81 -1.69
N -4.02 0.69 0.26
H 5.02 0.96 0.44
C 2.90 3.29 1.32
H 4.88 1.00 -1.32
H 3.13 2.67 2.19
H 0.81 1.36 -0.02
C 4.78 1.60 -0.42
C 0.59 -1.17 -1.53
C -3.66 -3.00 0.38
H 5.54 2.39 -0.45

Structure: C[Si](C)(C)[C@@H]1CC[C@]2(Oc3ncnc4ccccc34)C[C@]2(F)S1